Effects of one substituent, computed (gas phase, 298.15 K, ±0.5 kcal/mol)

Bond dissociation enthalpy:

substituent: molecule, product, bond dissociation enthalpy (kcal/mol)
methylthio: CSCC(=O)CC(O)[SiH3], [CH2]SC + O=[C]CC(O)[SiH3], 77.7
difluoromethyl: O=C(CC(F)F)CC(O)[SiH3], O=[C]CC(O)[SiH3] + [CH2]C(F)F, 85.3
H: CC(=O)CC(O)[SiH3], [CH3] + O=[C]CC(O)[SiH3], 85.6
acetoxy: CC(=O)OCC(=O)CC(O)[SiH3], [CH2]OC(C)=O + O=[C]CC(O)[SiH3], 83.2
cyanomethyl: N#CCCC(=O)CC(O)[SiH3], [CH2]CC#N + O=[C]CC(O)[SiH3], 85.6
4-methoxyphenyl: COc1ccc(CC(=O)CC(O)[SiH3])cc1, [CH2]c1ccc(OC)cc1 + O=[C]CC(O)[SiH3], 72.8

substituent: molecule, product, bond dissociation enthalpy (kcal/mol)
chloromethyl: CCC(Br)CCl, [CH3] + [CH2]C(Br)CCl, 88.5
chloro: CCC(Cl)Br, [CH3] + [CH2]C(Cl)Br, 89.5
4-(trifluoromethyl)phenyl: CCC(Br)c1ccc(C(F)(F)F)cc1, [CH3] + [CH2]C(Br)c1ccc(C(F)(F)F)cc1, 88.3
methylsulfonyl: CCC(Br)S(C)(=O)=O, [CH3] + [CH2]C(Br)S(C)(=O)=O, 89.5
formyl: CCC(Br)C=O, [CH3] + [CH2]C(Br)C=O, 88.1
acetyl: CCC(Br)C(C)=O, [CH3] + [CH2]C(Br)C(C)=O, 88.1
mercapto: CCC(S)Br, [CH3] + [CH2]C(S)Br, 88.5
methoxymethyl: CCC(Br)COC, [CH3] + [CH2]C(Br)COC, 88.6
allyl: C=CCC(Br)CC, [CH2]C(Br)CC=C + [CH3], 88.0
aminomethyl: CCC(Br)CN, [CH3] + [CH2]C(Br)CN, 87.9
carbamoyl: CCC(Br)C(N)=O, [CH3] + [CH2]C(Br)C(N)=O, 89.0
trifluoromethoxy: CCC(Br)OC(F)(F)F, [CH3] + [CH2]C(Br)OC(F)(F)F, 90.0
benzyl: CCC(Br)Cc1ccccc1, [CH3] + [CH2]C(Br)Cc1ccccc1, 88.3
2-thienyl: CCC(Br)c1cccs1, [CH3] + [CH2]C(Br)c1cccs1, 88.5
dihydroxyboryl: CCC(Br)B(O)O, [CH3] + [CH2]C(Br)B(O)O, 87.9
isopropyl: CCC(Br)C(C)C, [CH3] + [CH2]C(Br)C(C)C, 87.9
H: CCCBr, [CH3] + [CH2]CBr, 87.8
2-hydroxyethyl: CCC(Br)CCO, [CH3] + [CH2]C(Br)CCO, 87.8
phenyl: CCC(Br)c1ccccc1, [CH3] + [CH2]C(Br)c1ccccc1, 88.1
vinyl: C=CC(Br)CC, [CH2]C(Br)C=C + [CH3], 87.8
trifluoromethyl: CCC(Br)C(F)(F)F, [CH3] + [CH2]C(Br)C(F)(F)F, 89.2
4-chlorophenyl: CCC(Br)c1ccc(Cl)cc1, [CH3] + [CH2]C(Br)c1ccc(Cl)cc1, 88.2
4-cyanophenyl: CCC(Br)c1ccc(C#N)cc1, [CH3] + [CH2]C(Br)c1ccc(C#N)cc1, 88.4
silyl: CCC([SiH3])Br, [CH3] + [CH2]C([SiH3])Br, 86.9
ethyl: CCC(Br)CC, [CH3] + [CH2]C(Br)CC, 87.9
tert-butyl: CCC(Br)C(C)(C)C, [CH3] + [CH2]C(Br)C(C)(C)C, 86.7
methoxy: CCC(Br)OC, [CH3] + [CH2]C(Br)OC, 88.2
methyl: CCC(C)Br, [CH3] + [CH2]C(C)Br, 87.9
4-methoxyphenyl: CCC(Br)c1ccc(OC)cc1, [CH3] + [CH2]C(Br)c1ccc(OC)cc1, 87.9
methoxycarbonyl: CCC(Br)C(=O)OC, [CH3] + [CH2]C(Br)C(=O)OC, 88.0
cyclobutyl: CCC(Br)C1CCC1, [CH3] + [CH2]C(Br)C1CCC1, 89.7
4-fluorophenyl: CCC(Br)c1ccc(F)cc1, [CH3] + [CH2]C(Br)c1ccc(F)cc1, 88.2
hydroxy: CCC(O)Br, [CH3] + [CH2]C(O)Br, 88.5
cyclopropyl: CCC(Br)C1CC1, [CH3] + [CH2]C(Br)C1CC1, 88.2
cyanomethyl: CCC(Br)CC#N, [CH3] + [CH2]C(Br)CC#N, 88.9
methylthio: CCC(Br)SC, [CH3] + [CH2]C(Br)SC, 88.2
fluoromethyl: CCC(Br)CF, [CH3] + [CH2]C(Br)CF, 88.6
4-methylphenyl: CCC(Br)c1ccc(C)cc1, [CH3] + [CH2]C(Br)c1ccc(C)cc1, 88.1
hydroxymethyl: CCC(Br)CO, [CH3] + [CH2]C(Br)CO, 87.8
isopropenyl: C=C(C)C(Br)CC, [CH2]C(Br)C(=C)C + [CH3], 87.9

Proton affinity:

substituent: molecule, product, proton affinity (kcal/mol)
acetoxy: CCSCOC(C)=O, CC[SH+]COC(C)=O, 201.0
benzyl: CCSCCc1ccccc1, CC[SH+]CCc1ccccc1, 209.7
aminomethyl: CCSCCN, CC[SH+]CCN, 211.9
ethynyl: C#CCSCC, C#CC[SH+]CC, 199.9
4-nitrophenyl: CCSCc1ccc([N+](=O)[O-])cc1, CC[SH+]Cc1ccc([N+](=O)[O-])cc1, 198.3
amino: CCSCN, CC[SH+]CN, 204.5
H: CCSC, CC[SH+]C, 201.6
ethyl: CCCSCC, CCC[SH+]CC, 205.5
chloro: CCSCCl, CC[SH+]CCl, 193.6
hydroxymethyl: CCSCCO, CC[SH+]CCO, 206.1
acetamido: CCSCNC(C)=O, CC[SH+]CNC(C)=O, 205.2
phenyl: CCSCc1ccccc1, CC[SH+]Cc1ccccc1, 206.5
bromo: CCSCBr, CC[SH+]CBr, 194.0
fluoro: CCSCF, CC[SH+]CF, 191.8
isopropyl: CCSCC(C)C, CC[SH+]CC(C)C, 206.1
tert-butyl: CCSCC(C)(C)C, CC[SH+]CC(C)(C)C, 207.6
nitro: CCSC[N+](=O)[O-], CC[SH+]C[N+](=O)[O-], 186.6
formyl: CCSCC=O, CC[SH+]CC=O, 199.2
carbamoyl: CCSCC(N)=O, CC[SH+]CC(N)=O, 205.4
carboxy: CCSCC(=O)O, CC[SH+]CC(=O)O, 200.3
trifluoromethyl: CCSCC(F)(F)F, CC[SH+]CC(F)(F)F, 191.3
methoxycarbonyl: CCSCC(=O)OC, CC[SH+]CC(=O)OC, 203.6
hydroxy: CCSCO, CC[SH+]CO, 198.6
cyano: CCSCC#N, CC[SH+]CC#N, 187.8
methylsulfonyl: CCSCS(C)(=O)=O, CC[SH+]CS(C)(=O)=O, 195.9
mercapto: CCSCS, CC[SH+]CS, 198.8
allyl: C=CCCSCC, C=CCC[SH+]CC, 207.9
methylthio: CCSCSC, CC[SH+]CSC, 201.8
methyl: CCSCC, CC[SH+]CC, 204.3
methoxy: CCSCOC, CC[SH+]COC, 201.2
propynyl: CC#CCSCC, CC#CC[SH+]CC, 204.3
cyclopropyl: CCSCC1CC1, CC[SH+]CC1CC1, 206.6
acetyl: CCSCC(C)=O, CC[SH+]CC(C)=O, 203.7
vinyl: C=CCSCC, C=CC[SH+]CC, 203.3